**Bonds broken and formed (computed, gas phase, 298.15 K, bond dissociation enthalpies in kJ/mol, ±2 kJ/mol)**

CC(=O)NC1CCCC1C(C)C + O → CC(=O)O + CC(C)C1CCCC1N
Broken: C-N in CC(=O)NC1CCCC1C(C)C 401, O-H in O 496
Formed: C-O in CC(=O)O 457, N-H in CC(C)C1CCCC1N 416
ΔH = 897 - 873 = 24 kJ/mol